**Calculated bonds broken and formed (gas phase, 298.15 K, bond dissociation enthalpies in kJ/mol, machine-learned potential, ±2 kJ/mol)**

COCCN=C(CCC#N)OC + O → COCO + CN=C(CCC#N)OC
Broken: C-C in COCCN=C(CCC#N)OC 328, O-H in O 496
Formed: C-O in COCO 409, C-H in CN=C(CCC#N)OC 376
ΔH = 824 - 785 = 39 kJ/mol